Bond lengths and angles (computed, isolated molecules, atoms numbered as in the SMILES, hydrogens last)

**CCc1nc([N+](=O)[O-])nc2c1[C@@H](NC)CC2**

bond: length (Å)
C1-C2: 1.528
C2-C3: 1.495
C3:N4: 1.348
N4:C5: 1.312
C5-N6: 1.484
N6=O7: 1.218
N6-O8: 1.218
C5:N9: 1.320
N9:C10: 1.332
C10:C11: 1.391
C11-C12: 1.508
C12-N13: 1.453
N13-C14: 1.457
C12-C15: 1.556
C15-C16: 1.537
C11:C3: 1.391
C16-C10: 1.498

angle: value (degrees)
C1-C2-C3: 111.0
C2-C3-N4: 116.2
C2-C3-C11: 124.8
N4-C3-C11: 119.0
C3-N4-C5: 116.2
N4-C5-N6: 114.5
N4-C5-N9: 131.0
N6-C5-N9: 114.5
C5-N6-O7: 116.7
C5-N6-O8: 116.7
O7-N6-O8: 126.6
C5-N9-C10: 112.2
N9-C10-C11: 123.7
N9-C10-C16: 124.7

**CN(COc1ccccc1)C(=O)C[C@@H]1CO1**

bond: length (Å)
C1-N2: 1.456
N2-C3: 1.440
C3-O4: 1.414
O4-C5: 1.371
C5:C6: 1.391
C6:C7: 1.395
C7:C8: 1.388
C8:C9: 1.393
C9:C10: 1.386
N2-C11: 1.360
C11=O12: 1.225
C11-C13: 1.516
C13-C14: 1.509
C14-C15: 1.459
C15-O16: 1.438
C10:C5: 1.394
O16-C14: 1.430

angle: value (degrees)
C1-N2-C3: 116.3
C1-N2-C11: 123.8
C3-N2-C11: 119.8
N2-C3-O4: 111.3
C3-O4-C5: 117.8
O4-C5-C6: 124.3
O4-C5-C10: 115.2
C6-C5-C10: 120.4
C5-C6-C7: 118.9
C6-C7-C8: 121.1
C7-C8-C9: 119.3
C8-C9-C10: 120.4
C9-C10-C5: 119.9
N2-C11-O12: 122.6

**CN(C)[C@@H]1C[C@](N(C)CO)(C(C)(F)F)C[C@@]1(O)COC=O**

bond: length (Å)
C1-N2: 1.458
N2-C3: 1.454
N2-C4: 1.459
C4-C5: 1.532
C5-C6: 1.541
C6-N7: 1.470
N7-C8: 1.458
N7-C9: 1.439
C9-O10: 1.422
C6-C11: 1.542
C11-C12: 1.502
C11-F13: 1.368
C11-F14: 1.384
C6-C15: 1.539
C15-C16: 1.530
C16-O17: 1.413
C16-C18: 1.521
C18-O19: 1.434
O19-C20: 1.340
C20=O21: 1.198
C16-C4: 1.560

angle: value (degrees)
C1-N2-C3: 109.7
C1-N2-C4: 114.8
C3-N2-C4: 112.1
N2-C4-C5: 118.9
N2-C4-C16: 111.8
C5-C4-C16: 104.7
C4-C5-C6: 103.5
C5-C6-N7: 110.0
C5-C6-C11: 109.8
C5-C6-C15: 100.3
N7-C6-C11: 114.5
N7-C6-C15: 110.6
C11-C6-C15: 110.6
C6-N7-C8: 119.9

**CN(C)[C@@H]1C[C@](N(C)CO)(C(C)(F)F)C[C@]1(O)COC=O**

bond: length (Å)
C1-N2: 1.454
N2-C3: 1.454
N2-C4: 1.458
C4-C5: 1.533
C5-C6: 1.536
C6-N7: 1.453
N7-C8: 1.451
N7-C9: 1.438
C9-O10: 1.408
C6-C11: 1.539
C11-C12: 1.503
C11-F13: 1.370
C11-F14: 1.375
C6-C15: 1.540
C15-C16: 1.544
C16-O17: 1.425
C16-C18: 1.536
C18-O19: 1.444
O19-C20: 1.320
C20=O21: 1.206
C16-C4: 1.564

angle: value (degrees)
C1-N2-C3: 109.6
C1-N2-C4: 114.5
C3-N2-C4: 111.1
N2-C4-C5: 117.6
N2-C4-C16: 117.5
C5-C4-C16: 104.5
C4-C5-C6: 102.6
C5-C6-N7: 110.6
C5-C6-C11: 110.7
C5-C6-C15: 99.6
N7-C6-C11: 112.5
N7-C6-C15: 111.1
C11-C6-C15: 111.7
C6-N7-C8: 120.4

**Cc1cncnc1Cl**

bond: length (Å)
C1-C2: 1.494
C2:C3: 1.389
C3:N4: 1.336
N4:C5: 1.327
C5:N6: 1.336
N6:C7: 1.317
C7-Cl8: 1.728
C7:C2: 1.396

angle: value (degrees)
C1-C2-C3: 122.6
C1-C2-C7: 123.6
C3-C2-C7: 113.8
C2-C3-N4: 123.9
C3-N4-C5: 115.5
N4-C5-N6: 126.7
C5-N6-C7: 115.8
N6-C7-Cl8: 116.6
N6-C7-C2: 124.2
Cl8-C7-C2: 119.1

**COC(=O)/C=C/[C@@H](O)C=O**

bond: length (Å)
C1-O2: 1.431
O2-C3: 1.342
C3=O4: 1.207
C3-C5: 1.479
C5=C6: 1.331
C6-C7: 1.499
C7-O8: 1.393
C7-C9: 1.517
C9=O10: 1.206

angle: value (degrees)
C1-O2-C3: 114.4
O2-C3-O4: 123.6
O2-C3-C5: 110.8
O4-C3-C5: 125.6
C3-C5-C6: 119.5
C5-C6-C7: 123.7
C6-C7-O8: 113.0
C6-C7-C9: 109.4
O8-C7-C9: 110.4
C7-C9-O10: 121.2